# Calculated bond dissociation enthalpy by substituent (isolated molecules, 298.15 K, ±2 kJ/mol)

substituent,molecule,product,bond dissociation enthalpy (kJ/mol)
bromo,CN(C)c1ccc(Br)s1,CN(C)c1[c]cc(Br)s1 + [H],483.1
methoxycarbonyl,COC(=O)c1ccc(N(C)C)s1,COC(=O)c1c[c]c(N(C)C)s1 + [H],484.4
methoxy,COc1ccc(N(C)C)s1,COc1c[c]c(N(C)C)s1 + [H],481.8
ethyl,CCc1ccc(N(C)C)s1,CCc1c[c]c(N(C)C)s1 + [H],482.9
amino,CN(C)c1ccc(N)s1,CN(C)c1[c]cc(N)s1 + [H],481.8
cyclopropyl,CN(C)c1ccc(C2CC2)s1,CN(C)c1[c]cc(C2CC2)s1 + [H],482.7
hydroxy,CN(C)c1ccc(O)s1,CN(C)c1[c]cc(O)s1 + [H],482.5
H,CN(C)c1cccs1 (2-dimethylaminothiophene),CN(C)c1[c]ccs1 + [H],483.4

substituent,molecule,product,bond dissociation enthalpy (kJ/mol)
ethyl,CCc1ccncc1CN,CCc1ccn[c]c1CN + [H],446.8
acetamido,CC(=O)Nc1ccncc1CN,CC(=O)Nc1ccn[c]c1CN + [H],447.1
vinyl,C=Cc1ccncc1CN,C=Cc1ccn[c]c1CN + [H],447.9
carboxy,NCc1cnccc1C(=O)O,NCc1[c]nccc1C(=O)O + [H],447.6
amino,NCc1cnccc1N,NCc1[c]nccc1N + [H],447.0
formyl,NCc1cnccc1C=O,NCc1[c]nccc1C=O + [H],448.7
methyl,Cc1ccncc1CN,Cc1ccn[c]c1CN + [H],447.6
carbamoyl,NCc1cnccc1C(N)=O,NCc1[c]nccc1C(N)=O + [H],446.8

substituent,molecule,product,bond dissociation enthalpy (kJ/mol)
H,N#CCCC=O,N#CCC[C]=O + [H],377.7
vinyl,C=CC(C=O)CC#N,C=CC([C]=O)CC#N + [H],380.5
acetamido,CC(=O)NC(C=O)CC#N,CC(=O)NC([C]=O)CC#N + [H],383.5
trimethylsilyl,C[Si](C)(C)C(C=O)CC#N,C[Si](C)(C)C([C]=O)CC#N + [H],374.8
phenoxy,N#CCC(C=O)Oc1ccccc1,N#CCC([C]=O)Oc1ccccc1 + [H],378.2
4-pyridyl,N#CCC(C=O)c1ccncc1,N#CCC([C]=O)c1ccncc1 + [H],381.1